Reaction enthalpies from bond strengths (calculated, gas phase, 298.15 K, bond dissociation enthalpies in kJ/mol, machine-learned potential, ±2 kJ/mol):

C#Cc1cncc(Br)c1 + methane, C → bromomethane, CBr + 3-ethynylpyridine, C#Cc1cccnc1
Broken: Br-C in C#Cc1cncc(Br)c1 340.8, C-H in methane, C 438.0
Formed: Br-C in bromomethane, CBr 293.5, C-H in 3-ethynylpyridine, C#Cc1cccnc1 474.0
ΔH = 778.8 - 767.5 = 11.3 kJ/mol